## Calculated reaction enthalpies from bond strengths (gas phase, 298.15 K, bond dissociation enthalpies in kcal/mol, ±0.6 kcal/mol)

CC(=O)Nc1cc(C(F)(F)F)n[nH]1 + [H][H] -> FC(F)(F)c1cc[nH]n1 + CC(N)=O: ΔH -8.6 kcal/mol
  broken: C-N in CC(=O)Nc1cc(C(F)(F)F)n[nH]1 119.3, H-H in [H][H] 104.1
  formed: C-H in FC(F)(F)c1cc[nH]n1 120.4, N-H in CC(N)=O 111.6

CC(=O)Nc1cc(C=O)[nH]n1 + ClCl -> Cl + O=Cc1cc(NC(=O)CCl)n[nH]1: ΔH -26.3 kcal/mol
  broken: H-C in CC(=O)Nc1cc(C=O)[nH]n1 98.0, Cl-Cl in ClCl 57.8
  formed: H-Cl in Cl 103.0, C-Cl in O=Cc1cc(NC(=O)CCl)n[nH]1 79.1